**Bond strengths (calculated, isolated molecules, 298.15 K, machine-learned potential, ±2 kJ/mol)**

O=C(Nc1ccsc1)c1cccnn1:

| bond | radicals formed | bond dissociation enthalpy (kJ/mol) |
| --- | --- | --- |
| C-N | O=[C]c1cccnn1 + [NH]c1ccsc1 | 382.8 |
| N-H | O=C([N]c1ccsc1)c1cccnn1 + [H] | 423.7 |
| C-C | O=[C]Nc1ccsc1 + [c]1cccnn1 | 431.5 |
| C-H | O=C(Nc1ccsc1)c1cc[c]nn1 + [H] | 458.9 |
| C-H | O=C(Nc1ccsc1)c1c[c]cnn1 + [H] | 469.1 |
| C-H | O=C(Nc1ccsc1)c1[c]ccnn1 + [H] | 479.0 |
| C-H | O=C(Nc1[c]csc1)c1cccnn1 + [H] | 485.1 |
| C-H | O=C(Nc1c[c]sc1)c1cccnn1 + [H] | 493.7 |
| C-N | [NH]C(=O)c1cccnn1 + [c]1ccsc1 | 494.5 |
| C-H | O=C(Nc1[c]scc1)c1cccnn1 + [H] | 497.4 |

COC(CCCO)(OC)OC(F)(F)F:

| bond | radicals formed | bond dissociation enthalpy (kJ/mol) |
| --- | --- | --- |
| C-O | [CH3] + COC([O])(CCCO)OC(F)(F)F | 364.0 |
| C-C | [CH2]CC(OC)(OC)OC(F)(F)F + [CH2]O | 365.2 |
| C-C | CO[C](OC)OC(F)(F)F + [CH2]CCO | 375.2 |
| C-O | C[O] + CO[C](CCCO)OC(F)(F)F | 379.8 |
| C-C | [CH2]C(OC)(OC)OC(F)(F)F + [CH2]CO | 384.7 |
| C-O | [CH2]CCC(OC)(OC)OC(F)(F)F + [OH] | 394.0 |
| C-H | COC(CC[CH]O)(OC)OC(F)(F)F + [H] | 394.2 |
| C-H | [CH2]OC(CCCO)(OC)OC(F)(F)F + [H] | 409.1 |
| C-H | COC(C[CH]CO)(OC)OC(F)(F)F + [H] | 410.2 |
| C-H | COC([CH]CCO)(OC)OC(F)(F)F + [H] | 417.1 |
| C-O | CO[C](CCCO)OC + [O]C(F)(F)F | 423.1 |
| C-O | COC([O])(CCCO)OC + F[C](F)F | 435.4 |
| O-H | COC(CCC[O])(OC)OC(F)(F)F + [H] | 438.2 |
| C-F | COC(CCCO)(OC)O[C](F)F + [F] | 528.8 |

CC(N)C(=O)NC[N+](=O)[O-]:

| bond | radicals formed | bond dissociation enthalpy (kJ/mol) |
| --- | --- | --- |
| C-N | [CH2]NC(=O)C(C)N + O=[N+][O-] | 232.6 |
| C-C | [CH3] + N[CH]C(=O)NC[N+](=O)[O-] | 306.8 |
| C-H | C[C](N)C(=O)NC[N+](=O)[O-] + [H] | 341.9 |
| C-N | C[CH]C(=O)NC[N+](=O)[O-] + [NH2] | 345.2 |
| C-C | C[CH]N + O=[C]NC[N+](=O)[O-] | 360.8 |
| C-H | CC(N)C(=O)N[CH][N+](=O)[O-] + [H] | 369.1 |
| C-N | CC(N)[C]=O + [NH]C[N+](=O)[O-] | 410.4 |
| C-N | CC(N)C([NH])=O + [CH2][N+](=O)[O-] | 416.9 |
| N-H | CC([NH])C(=O)NC[N+](=O)[O-] + [H] | 422.5 |
| C-H | [CH2]C(N)C(=O)NC[N+](=O)[O-] + [H] | 428.6 |
| N-H | CC(N)C(=O)[N]C[N+](=O)[O-] + [H] | 482.1 |

C#Cc1ccc(SC)cn1:

| bond | radicals formed | bond dissociation enthalpy (kJ/mol) |
| --- | --- | --- |
| C-S | C#Cc1ccc([S])cn1 + [CH3] | 281.7 |
| C-S | C#Cc1cc[c]cn1 + C[S] | 364.3 |
| C-H | C#Cc1ccc(S[CH2])cn1 + [H] | 394.5 |
| C-H | C#Cc1ccc(SC)[c]n1 + [H] | 444.0 |
| C-H | C#Cc1c[c]c(SC)cn1 + [H] | 468.3 |
| C-H | C#Cc1[c]cc(SC)cn1 + [H] | 475.3 |
| C-H | [C]#Cc1ccc(SC)cn1 + [H] | 548.5 |
| C-C | [C]#C + CSc1cc[c]nc1 | 559.9 |

O=C1OC(C2CC2)CC1Cc1ccccc1:

| bond | radicals formed | bond dissociation enthalpy (kJ/mol) |
| --- | --- | --- |
| C-C | O=C1[CH]CC(C2CC2)O1 + [CH2]c1ccccc1 | 310.5 |
| C-H | O=C1OC(C2CC2)CC1[CH]c1ccccc1 + [H] | 376.9 |
| C-H | O=C1OC(C2CC2)C[C]1Cc1ccccc1 + [H] | 384.1 |
| C-H | O=C1O[C](C2CC2)CC1Cc1ccccc1 + [H] | 397.9 |
| C-H | O=C1OC(C2CC2)[CH]C1Cc1ccccc1 + [H] | 415.4 |
| C-C | O=C1O[CH]CC1Cc1ccccc1 + [CH]1CC1 | 415.5 |
| C-C | [CH2]C1CC(C2CC2)OC1=O + [c]1ccccc1 | 437.3 |
| C-H | O=C1OC([C]2CC2)CC1Cc1ccccc1 + [H] | 451.2 |
| C-H | O=C1OC(C2[CH]C2)CC1Cc1ccccc1 + [H] | 456.9 |
| C-H | O=C1OC(C2CC2)CC1Cc1[c]cccc1 + [H] | 470.0 |
| C-H | O=C1OC(C2CC2)CC1Cc1c[c]ccc1 + [H] | 471.0 |
| C-H | O=C1OC(C2CC2)CC1Cc1cc[c]cc1 + [H] | 472.6 |

c1nnc(CC2CSCC3CNCSC32)o1:

| bond | radicals formed | bond dissociation enthalpy (kJ/mol) |
| --- | --- | --- |
| C-C | [CH2]c1nnco1 + [CH]1CSCC2CNCSC12 | 329.1 |
| C-H | [CH](c1nnco1)C1CSCC2CNCSC12 + [H] | 377.8 |
| C-H | [CH]1NCC2CSCC(Cc3nnco3)C2S1 + [H] | 380.2 |
| C-H | [CH]1NCSC2C1CSCC2Cc1nnco1 + [H] | 396.3 |
| C-H | c1nnc(CC2CSCC3CNCS[C]32)o1 + [H] | 397.6 |
| C-H | [CH]1SCC2CNCSC2C1Cc1nnco1 + [H] | 397.7 |
| N-H | c1nnc(CC2CSCC3C[N]CSC32)o1 + [H] | 401.9 |
| C-H | [CH]1SCC(Cc2nnco2)C2SCNCC12 + [H] | 404.2 |
| C-H | c1nnc(C[C]2CSCC3CNCSC23)o1 + [H] | 407.1 |
| C-H | c1nnc(CC2CSC[C]3CNCSC32)o1 + [H] | 419.1 |
| C-C | [c]1nnco1 + [CH2]C1CSCC2CNCSC12 | 488.3 |
| C-H | [c]1nnc(CC2CSCC3CNCSC32)o1 + [H] | 514.7 |

C#Cc1cccc(S(C)(=O)=O)n1:

| bond | radicals formed | bond dissociation enthalpy (kJ/mol) |
| --- | --- | --- |
| C-S | C#Cc1cccc([S](=O)=O)n1 + [CH3] | 307.3 |
| C-S | C#Cc1ccc[c]n1 + C[S](=O)=O | 319.0 |
| C-H | C#Cc1cccc(S([CH2])(=O)=O)n1 + [H] | 438.5 |
| C-H | C#Cc1c[c]cc(S(C)(=O)=O)n1 + [H] | 472.0 |
| C-H | C#Cc1[c]ccc(S(C)(=O)=O)n1 + [H] | 479.4 |
| C-H | C#Cc1cc[c]c(S(C)(=O)=O)n1 + [H] | 486.5 |
| C-H | [C]#Cc1cccc(S(C)(=O)=O)n1 + [H] | 560.5 |
| C-C | [C]#C + CS(=O)(=O)c1ccc[c]n1 | 560.9 |